Conformers (computed, isolated molecules, atoms numbered as in the SMILES, hydrogens last, from a machine-learned potential, ±0.4 kJ/mol)

**C1=C[C@H](c2cccs2)[C@H]([C@@H]2CO2)CC1**

conformer: shape | ΔE (kJ/mol)
- 1: C2-C3-C4-C5 146°; C3-C9-C10-C11 134° | 0.00
- 2: C2-C3-C4-C5 -36°; C3-C9-C10-C11 137° | 2.33
- 3: C2-C3-C4-C5 -37°; C3-C9-C10-C11 -102° | 4.18
- 4: C2-C3-C4-C5 -28°; C3-C9-C10-C11 158° | 11.68

**C1=C[C@H](c2cccs2)[C@@H]([C@H]2CO2)CC1**

- 1: C2-C3-C4-C5 -25°; C3-C9-C10-C11 -143° | 0.00
- 2: C2-C3-C4-C5 -52°; C3-C9-C10-C11 98° | 2.59
- 3: C2-C3-C4-C5 129°; C3-C9-C10-C11 -151° | 3.80
- 4: C2-C3-C4-C5 -49°; C3-C9-C10-C11 -154° | 5.84
- 5: C2-C3-C4-C5 -30°; C3-C9-C10-C11 73° | 12.85

**C1=C[C@H](c2cccs2)[C@@H]([C@@H]2CO2)CC1**

- 1: C2-C3-C4-C5 127°; C3-C9-C10-C11 -93° | 0.00
- 2: C2-C3-C4-C5 127°; C3-C9-C10-C11 138° | 4.82
- 3: C2-C3-C4-C5 -30°; C3-C9-C10-C11 19° | 6.47
- 4: C2-C3-C4-C5 138°; C3-C9-C10-C11 -101° | 6.80
- 5: C2-C3-C4-C5 -53°; C3-C9-C10-C11 138° | 7.93

**C1=C[C@H](c2cccs2)[C@H](Oc2ccccc2)CC1**

- 1: C2-C3-C4-C5 144°; C3-C9-O10-C11 69°; C9-O10-C11-C12 14° | 0.00
- 2: C2-C3-C4-C5 150°; C3-C9-O10-C11 162°; C9-O10-C11-C12 -5° | 3.43
- 3: C2-C3-C4-C5 -46°; C3-C9-O10-C11 104°; C9-O10-C11-C12 167° | 4.42
- 4: C2-C3-C4-C5 125°; C3-C9-O10-C11 162°; C9-O10-C11-C12 -4° | 4.76

**C1=C[C@H](c2cccs2)[C@@H](Oc2ccccc2)CC1**

- 1: C2-C3-C4-C5 -29°; C3-C9-O10-C11 -75°; C9-O10-C11-C12 174° | 0.00
- 2: C2-C3-C4-C5 139°; C3-C9-O10-C11 -76°; C9-O10-C11-C12 175° | 1.62
- 3: C2-C3-C4-C5 139°; C3-C9-O10-C11 -156°; C9-O10-C11-C12 -4° | 3.17
- 4: C2-C3-C4-C5 -23°; C3-C9-O10-C11 -166°; C9-O10-C11-C12 -173° | 3.32
- 5: C2-C3-C4-C5 -25°; C3-C9-O10-C11 -169°; C9-O10-C11-C12 -167° | 3.34

**C1=C[C@H](c2cccs2)[C@H](c2ccccc2)CC1**

- 1: C2-C3-C4-C5 142°; C3-C9-C10-C11 -90° | 0.00
- 2: C2-C3-C4-C5 -38°; C3-C9-C10-C11 -94° | 0.36
- 3: C2-C3-C4-C5 -20°; C3-C9-C10-C11 132° | 10.27
- 4: C2-C3-C4-C5 144°; C3-C9-C10-C11 124° | 13.40